Calculated positions (Å), relaxed molecules. Atoms in the order of the SMILES, hydrogens last

## CC(=O)N1C[C@@H]1C(C)(C)C

25
CC(=O)N1C[C@@H]1C(C)(C)C
C 1.346 2.578 -0.930
C 0.029 2.101 -1.478
O -0.461 2.529 -2.498
N -0.630 1.178 -0.653
C -1.501 0.205 -1.287
C -0.211 -0.222 -0.676
C -0.080 -0.971 0.634
C -1.268 -0.710 1.553
C 0.012 -2.461 0.313
C 1.204 -0.509 1.322
H 1.153 3.246 -0.091
H 1.887 3.116 -1.701
H 1.940 1.746 -0.556
H -1.564 0.255 -2.366
H -2.428 0.015 -0.765
H 0.577 -0.450 -1.392
H -1.079 -1.149 2.533
H -1.433 0.360 1.679
H -2.181 -1.159 1.161
H 0.882 -2.677 -0.310
H -0.878 -2.801 -0.217
H 0.105 -3.042 1.231
H 1.372 -1.077 2.237
H 2.070 -0.651 0.673
H 1.138 0.549 1.582

Double bond: C2=O3

## N#Cc1ccc(C/N=C/[SiH3])cc1

22
N#Cc1ccc(C/N=C/[SiH3])cc1
N -0.253 0.349 -5.652
C -0.172 0.113 -4.521
C -0.069 -0.182 -3.121
C -1.167 0.018 -2.280
C -1.061 -0.270 -0.930
C 0.135 -0.759 -0.401
C 0.240 -1.100 1.064
N -0.398 -0.078 1.881
C 0.299 0.446 2.813
Si -0.462 1.768 3.908
C 1.226 -0.946 -1.245
C 1.132 -0.665 -2.601
H -2.091 0.395 -2.693
H -1.902 -0.110 -0.272
H -0.294 -2.036 1.247
H 1.290 -1.251 1.340
H 1.338 0.119 2.971
H -0.440 1.300 5.307
H -1.841 2.023 3.466
H 0.353 2.995 3.817
H 2.160 -1.314 -0.841
H 1.978 -0.811 -3.255

Double bond: N8=C9
Triple bond: N1#C2
Aromatic bonds: C3:C4, C3:C12, C4:C5, C5:C6, C6:C11, C11:C12

N8=C9 E: C7 and Si10 on opposite sides